Enthalpies of isomers, computed (gas phase, 298.15 K, ±0.3 kcal/mol)

C14H18N2

isomer: ΔH relative to the lowest isomer listed (kcal/mol)
C=Cc1ccccc1/C=N/[C@H]1CCCCN1: 0.0
C=Cc1ccccc1/C=N\[C@H]1CCCCN1: 3.6

C4H5BrN2O2

N#C[C@](N)(CBr)C(=O)O: 3.6
N#C[C@](O)(Br)CC(N)=O: 0.0

C15H21ClF3NO2

O=C(OCCl)[C@H]1CCC[C@H]2C[C@@H]3CN[C@H](C(F)(F)F)C[C@H]3[C@@H]21: 3.8
O=C(OCCl)[C@H]1CCC[C@H]2C[C@H]3CN[C@@H](C(F)(F)F)C[C@H]3[C@H]21: 5.6
O=C(OCCl)[C@H]1CCC[C@H]2C[C@H]3CN[C@H](C(F)(F)F)C[C@H]3[C@@H]21: 0.0
O=C(OCCl)[C@H]1CCC[C@H]2C[C@@H]3CN[C@H](C(F)(F)F)C[C@H]3[C@H]21: 9.0